# Heats of reaction (calculated, isolated molecules, 298.15 K, ±2 to 4 kJ/mol)

| reaction | reaction enthalpy (kJ/mol) | Gibbs energy of reaction (kJ/mol) |
| --- | --- | --- |
| CC(N)C1CCC1 + [H][H] ⇌ CCCCC(C)N | -138.0 | -109.5 |
| CC(N)C1CCC1 + [H][H] ⇌ CCC(C)C(C)N | -138.4 | -108.1 |
| c1nc2c([nH]1)NCCC2 + ClCl ⇌ Clc1nc2c([nH]1)NCCC2 + Cl | -116.4 | -114.8 |
| c1nc2c([nH]1)NCCC2 + ClCl ⇌ ClC1CCc2nc[nH]c2N1 + Cl | -144.6 | -142.1 |
| CC(C)(C)C1CN(C#N)CCO1 + ClCl ⇌ CC(C)(CCl)C1CN(C#N)CCO1 + Cl | -121.0 | -117.8 |
| CC(C)(C)C1CN(C#N)CCO1 + ClCl ⇌ CC(C)(C)C1(Cl)CN(C#N)CCO1 + Cl | -131.2 | -126.9 |
| NC(=O)NC(N)=S + O ⇌ N + NC(=S)NC(=O)O | 3.7 | 5.0 |
| NC(=O)NC(N)=S + O ⇌ NC(=O)O + NC(N)=S | 10.6 | 5.3 |
| C#CCC1C=CC(C(C)=O)C=C1 + Cl ⇌ C#CCC1C=CC(C(C)=O)C(Cl)C1 | -62.2 | -15.3 |
| C#CCC1C=CC(C(C)=O)C=C1 + [H][H] ⇌ C#CCC1C=CC(C(C)=O)CC1 | -117.1 | -78.8 |
| CNc1[nH]cnc1N(C)C + ClCl ⇌ CN(C)c1nc[nH]c1NCCl + Cl | -139.3 | -134.3 |
| CNc1[nH]cnc1N(C)C + O[N+](=O)[O-] ⇌ CNc1[nH]c([N+](=O)[O-])nc1N(C)C + O | -124.1 | -117.7 |
| NCc1cc(N)on1 + O[N+](=O)[O-] ⇌ NCc1noc(N)c1[N+](=O)[O-] + O | -141.8 | -134.0 |
| COC(=O)CNCO + O ⇌ CO + O=C(O)CNCO | 12.0 | 9.6 |
| COC(=O)CNCO + C ⇌ CNCO + COC(C)=O | 12.6 | 1.8 |
| CC(=O)OC1CC(O)C(=O)O1 + O ⇌ CC(=O)O + O=C1OC(O)CC1O | -1.0 | -6.5 |
| CC(=O)OC1CC(O)C(=O)O1 + ClCl ⇌ O=C(CCl)OC1CC(O)C(=O)O1 + Cl | -92.5 | -89.0 |
| N#CCC(C#N)CC(F)(F)F + O ⇌ N#CC(CC(N)=O)CC(F)(F)F | -87.3 | -39.8 |
| N#CCC(C#N)CC(F)(F)F + C ⇌ CC(C#N)CC#N + CC(F)(F)F | -12.7 | -20.5 |
| CC(C)C(NC(=O)c1ccccc1)S(C)(=O)=O + O[N+](=O)[O-] ⇌ CC(C)C(NC(=O)c1cccc([N+](=O)[O-])c1)S(C)(=O)=O + O | -120.0 | -112.7 |
| CC(C)C(NC(=O)c1ccccc1)S(C)(=O)=O + ClCl ⇌ CC(C)C(NC(=O)c1ccccc1Cl)S(C)(=O)=O + Cl | -107.2 | -103.8 |